Calculated electron affinities of radicals (gas phase, 298.15 K, ±0.02 eV):

radical	anion	electron affinity (eV)
CC#CCC(=N[O])C1CCC1	CC#CCC(=N[O-])C1CCC1	1.647